Heats of reaction (computed, gas phase, 298.15 K, ±3 kJ/mol)

{"reaction": "[N-]=[N+]=NC(=O)C=CCO + Br (hydrogen bromide) -> [N-]=[N+]=NC(=O)CC(Br)CO", "type": "addition of hydrogen bromide to the C=C bond", "delta_h_kj_per_mol": -72, "gibbs_energy_of_reaction_kj_per_mol": -25}